Proton affinities (computed, isolated molecules, 298.15 K, from a machine-learned potential, ±0.5 kcal/mol):

COC1COC(P(C)(C)=O)C1

ion formed	atom	proton affinity (kcal/mol)
COC1COC(P(C)(C)=[OH+])C1	O	233.8

COC1COC(SC)C1

ion formed	atom	proton affinity (kcal/mol)
C[OH+]C1COC(SC)C1	O	207.2
COC1COC([SH+]C)C1	S	207.2

COC1COC(c2ccccc2)C1

ion formed	atom	proton affinity (kcal/mol)
COC1C[OH+]C(c2ccccc2)C1	O	206.0
C[OH+]C1COC(c2ccccc2)C1	O	203.2

COOC1CC(C#N)CO1

ion formed	atom	proton affinity (kcal/mol)
COOC1CC(C#[NH+])CO1	N	190.2
COOC1CC(C#N)C[OH+]1	O	189.2
CO[OH+]C1CC(C#N)CO1	O	188.5
C[OH+]OC1CC(C#N)CO1	O	186.8